Computed vibrations (gas phase, harmonic):

CCc1ncnc2c(S(N)(=O)=O)cccc12, C10H11N3O2S:

Frequencies (harmonic, cm-1): 48, 66, 76, 124, 152, 172, 192, 216, 266, 283, 300, 329, 337, 380, 463, 467, 480, 497, 517, 555, 558, 582, 608, 626, 711, 721, 788, 801, 826, 833, 854, 884, 894, 958, 986, 994, 1005, 1052, 1073, 1088, 1121, 1131, 1172, 1186, 1212, 1250, 1267, 1296, 1324, 1353, 1373, 1412, 1419, 1427, 1433, 1488, 1497, 1506, 1513, 1529, 1595, 1606, 1617, 1652, 3044, 3064, 3112, 3129, 3134, 3191, 3196, 3208, 3216, 3482, 3623
Zero-point energy: 547.5 kJ/mol
Entropy at 298.15 K (vibrations below 60 cm^-1 counted as 60): 488.8 J/(mol K)
Rotational constants (GHz): 1.035, 0.333, 0.274

CCc1ncnc2c1C[C@H](CN(C)C)CC2, C13H21N3:

Frequencies (harmonic, cm-1): 38, 43, 60, 83, 84, 118, 163, 207, 218, 249, 256, 256, 273, 303, 333, 358, 395, 421, 441, 467, 495, 509, 517, 548, 608, 638, 710, 790, 798, 845, 866, 872, 891, 900, 947, 969, 984, 1015, 1031, 1059, 1069, 1082, 1089, 1099, 1117, 1130, 1136, 1163, 1171, 1181, 1208, 1218, 1259, 1268, 1285, 1290, 1304, 1310, 1322, 1327, 1338, 1361, 1383, 1390, 1395, 1408, 1420, 1432, 1444, 1470, 1473, 1477, 1486, 1493, 1494, 1495, 1502, 1506, 1506, 1510, 1516, 1518, 1601, 1612, 2906, 2933, 2940, 3007, 3015, 3023, 3034, 3042, 3045, 3066, 3075, 3076, 3083, 3092, 3098, 3109, 3123, 3124, 3128, 3131, 3183
Zero-point energy: 862.8 kJ/mol
Entropy at 298.15 K (vibrations below 60 cm^-1 counted as 60): 527.2 J/(mol K)
Rotational constants (GHz): 0.828, 0.329, 0.260

CCc1ncnc2ncccc12, C9H9N3:

Frequencies (harmonic, cm-1): 67, 91, 175, 177, 213, 296, 326, 442, 468, 483, 516, 529, 570, 610, 705, 724, 799, 804, 856, 859, 881, 978, 980, 989, 1006, 1025, 1055, 1088, 1108, 1147, 1172, 1252, 1284, 1303, 1325, 1352, 1373, 1409, 1418, 1439, 1492, 1497, 1505, 1511, 1526, 1600, 1621, 1650, 3043, 3062, 3110, 3127, 3132, 3165, 3188, 3196, 3214
Zero-point energy: 442.2 kJ/mol
Entropy at 298.15 K (vibrations below 60 cm^-1 counted as 60): 400.6 J/(mol K)
Rotational constants (GHz): 1.509, 0.931, 0.606

CCc1ncncc1C(=O)OCNO, C8H11N3O3:

Frequencies (harmonic, cm-1): 26, 46, 82, 88, 96, 139, 193, 208, 222, 274, 296, 323, 335, 385, 410, 429, 506, 543, 595, 609, 711, 773, 802, 808, 827, 859, 863, 936, 967, 993, 999, 1026, 1055, 1090, 1110, 1118, 1175, 1210, 1227, 1247, 1289, 1315, 1328, 1334, 1362, 1379, 1406, 1426, 1435, 1478, 1481, 1492, 1507, 1508, 1516, 1598, 1621, 1766, 3047, 3077, 3102, 3123, 3132, 3147, 3181, 3190, 3203, 3523, 3834
Zero-point energy: 522.8 kJ/mol
Entropy at 298.15 K (vibrations below 60 cm^-1 counted as 60): 484.1 J/(mol K)
Rotational constants (GHz): 1.141, 0.445, 0.354